## Calculated bond dissociation enthalpies (gas phase, 298.15 K, machine-learned potential, ±2 kJ/mol)

### [C-]#[N+]CC(C)(C)C

{"bond": "C-C", "radicals_formed": "[C-]#[N+][CH2] + C[C](C)C", "bond_dissociation_enthalpy_kj_per_mol": 350}
{"bond": "C-C", "radicals_formed": "[C-]#[N+]C[C](C)C + [CH3]", "bond_dissociation_enthalpy_kj_per_mol": 373}
{"bond": "C-H", "radicals_formed": "[C-]#[N+][CH]C(C)(C)C + [H]", "bond_dissociation_enthalpy_kj_per_mol": 395}
{"bond": "C-H", "radicals_formed": "[C-]#[N+]CC([CH2])(C)C + [H]", "bond_dissociation_enthalpy_kj_per_mol": 430}

### CS(=O)(=O)C(C=O)NC(=O)c1ccccc1

{"bond": "C-S", "radicals_formed": "C[S](=O)=O + O=C[CH]NC(=O)c1ccccc1", "bond_dissociation_enthalpy_kj_per_mol": 208}
{"bond": "C-S", "radicals_formed": "[CH3] + O=CC(NC(=O)c1ccccc1)[S](=O)=O", "bond_dissociation_enthalpy_kj_per_mol": 298}
{"bond": "C-C", "radicals_formed": "CS(=O)(=O)[CH]NC(=O)c1ccccc1 + [CH]=O", "bond_dissociation_enthalpy_kj_per_mol": 312}
{"bond": "C-H", "radicals_formed": "CS(=O)(=O)[C](C=O)NC(=O)c1ccccc1 + [H]", "bond_dissociation_enthalpy_kj_per_mol": 365}
{"bond": "C-N", "radicals_formed": "CS(=O)(=O)[CH]C=O + [NH]C(=O)c1ccccc1", "bond_dissociation_enthalpy_kj_per_mol": 391}
{"bond": "C-H", "radicals_formed": "CS(=O)(=O)C([C]=O)NC(=O)c1ccccc1 + [H]", "bond_dissociation_enthalpy_kj_per_mol": 393}
{"bond": "C-N", "radicals_formed": "CS(=O)(=O)C([NH])C=O + O=[C]c1ccccc1", "bond_dissociation_enthalpy_kj_per_mol": 414}
{"bond": "C-C", "radicals_formed": "CS(=O)(=O)C(C=O)N[C]=O + [c]1ccccc1", "bond_dissociation_enthalpy_kj_per_mol": 437}
{"bond": "C-H", "radicals_formed": "[CH2]S(=O)(=O)C(C=O)NC(=O)c1ccccc1 + [H]", "bond_dissociation_enthalpy_kj_per_mol": 438}
{"bond": "N-H", "radicals_formed": "CS(=O)(=O)C(C=O)[N]C(=O)c1ccccc1 + [H]", "bond_dissociation_enthalpy_kj_per_mol": 466}
{"bond": "C-H", "radicals_formed": "CS(=O)(=O)C(C=O)NC(=O)c1[c]cccc1 + [H]", "bond_dissociation_enthalpy_kj_per_mol": 466}
{"bond": "C-H", "radicals_formed": "CS(=O)(=O)C(C=O)NC(=O)c1cc[c]cc1 + [H]", "bond_dissociation_enthalpy_kj_per_mol": 473}
{"bond": "C-H", "radicals_formed": "CS(=O)(=O)C(C=O)NC(=O)c1c[c]ccc1 + [H]", "bond_dissociation_enthalpy_kj_per_mol": 473}